Computed conformers (isolated molecules, atoms numbered as in the SMILES, hydrogens last, from a machine-learned potential, ±0.004 eV):

CSc1cc(C[C@@]2(NC(C)=O)CO[C@@H]2NN)ncc1OC(F)(F)F

conformer: shape | relative energy (eV)
1: C1-S2-C3-C4 1°; C4-C5-C6-C7 150°; C5-C6-C7-N8 70°; C6-C7-N8-C9 74°; C7-N8-C9-C10 -168° | 0.000
2: C1-S2-C3-C4 0°; C4-C5-C6-C7 106°; C5-C6-C7-N8 -48°; C6-C7-N8-C9 -53°; C7-N8-C9-C10 -179° | 0.004
3: C1-S2-C3-C4 1°; C4-C5-C6-C7 -103°; C5-C6-C7-N8 -60°; C6-C7-N8-C9 169°; C7-N8-C9-C10 -168°; hydrogen bond N8-H···N17 2.11 Å; hydrogen bond N15-H···O11 2.05 Å | 0.046
4: C1-S2-C3-C4 146°; C4-C5-C6-C7 111°; C5-C6-C7-N8 -49°; C6-C7-N8-C9 -53°; C7-N8-C9-C10 176°; hydrogen bond N16-H···O11 2.11 Å | 0.132
5: C1-S2-C3-C4 129°; C4-C5-C6-C7 102°; C5-C6-C7-N8 -49°; C6-C7-N8-C9 -65°; C7-N8-C9-C10 178° | 0.160

CSc1cc(C[C@@]2(NC(C)=O)CO[C@H]2NN)ncc1OC(F)(F)F

1: C1-S2-C3-C4 0°; C4-C5-C6-C7 91°; C5-C6-C7-N8 -162°; C6-C7-N8-C9 73°; C7-N8-C9-C10 -175°; hydrogen bond N15-H···N17 2.08 Å | 0.000
2: C1-S2-C3-C4 130°; C4-C5-C6-C7 -80°; C5-C6-C7-N8 56°; C6-C7-N8-C9 69°; C7-N8-C9-C10 -175°; hydrogen bond N15-H···N17 2.25 Å | 0.147
3: C1-S2-C3-C4 130°; C4-C5-C6-C7 175°; C5-C6-C7-N8 -61°; C6-C7-N8-C9 -71°; C7-N8-C9-C10 171° | 0.164
4: C1-S2-C3-C4 126°; C4-C5-C6-C7 149°; C5-C6-C7-N8 66°; C6-C7-N8-C9 74°; C7-N8-C9-C10 -168°; hydrogen bond N8-H···N17 2.28 Å | 0.169
5: C1-S2-C3-C4 129°; C4-C5-C6-C7 104°; C5-C6-C7-N8 -54°; C6-C7-N8-C9 180°; C7-N8-C9-C10 -175° | 0.256

C#CCc1ncccc1B(O)O

1: C2-C3-C4-N5 104°; C8-C9-B10-O11 -151°; C9-B10-O11-H19 6°; C9-B10-O12-H20 -177° | 0.000
2: C2-C3-C4-N5 -120°; C8-C9-B10-O11 41°; C9-B10-O11-H19 9°; C9-B10-O12-H20 -178° | 0.113

NC(=O)[C@@H]1CCS[C@H](Br)C1

1: H11-N1-C2-O3 -179°; N1-C2-C4-C5 -131°; C2 on C4 equatorial; Br9 on C8 equatorial | 0.000
2: H11-N1-C2-O3 -4°; N1-C2-C4-C5 62°; C2 on C4 equatorial; Br9 on C8 equatorial | 0.036
3: H11-N1-C2-O3 -175°; N1-C2-C4-C5 -136° | 0.106

COC(=O)c1ccc(O)nc1

1: C1-O2-C3-O4 0°; O2-C3-C5-C6 -180°; C7-C8-O9-H17 180° | 0.000
2: C1-O2-C3-O4 0°; O2-C3-C5-C6 -1°; C7-C8-O9-H17 180° | 0.011

C=C(C#CC)/C=C\B(O)O

1: C1-C2-C6-C7 180°; C6-C7-B8-O9 105°; C7-B8-O9-H18 173°; C7-B8-O10-H19 11° | 0.000
2: C1-C2-C6-C7 179°; C6-C7-B8-O9 -84°; C7-B8-O9-H18 11°; C7-B8-O10-H19 173° | 0.011
3: C1-C2-C6-C7 -179°; C6-C7-B8-O9 93°; C7-B8-O9-H18 175°; C7-B8-O10-H19 -174° | 0.211